A relaxed molecule, calculated positions (Å). Atoms in the order of the SMILES, hydrogens last

C=C[SiH2]CC#N

atom x y z
C1 1.89 1.36 -0.61
C2 1.05 0.33 -0.75
Si3 -0.75 0.46 -0.36
C4 -1.20 -0.72 1.05
C5 -0.83 -2.09 0.71
N6 -0.51 -3.15 0.38
H7 1.54 2.33 -0.28
H8 2.94 1.28 -0.83
H9 1.46 -0.62 -1.09
H10 -1.59 0.09 -1.52
H11 -1.06 1.83 0.08
H12 -0.67 -0.42 1.96
H13 -2.27 -0.67 1.26